Computed conformers (isolated molecules, atoms numbered as in the SMILES, hydrogens last, from a machine-learned potential, ±0.4 kJ/mol)

CSCO/C=C\N(C)C

conformer  shape                                                                    energy above the lowest (kJ/mol)
1          C1-S2-C3-O4 -54°; S2-C3-O4-C5 -64°; C3-O4-C5-C6 143°; C5-C6-N7-C8 178°   0.00
2          C1-S2-C3-O4 61°; S2-C3-O4-C5 68°; C3-O4-C5-C6 164°; C5-C6-N7-C8 33°      0.49
3          C1-S2-C3-O4 66°; S2-C3-O4-C5 71°; C3-O4-C5-C6 60°; C5-C6-N7-C8 55°       5.70
4          C1-S2-C3-O4 -68°; S2-C3-O4-C5 177°; C3-O4-C5-C6 -153°; C5-C6-N7-C8 153°  6.16

CSCO/C=C/[S@@](C)=O

conformer  shape                                                                   energy above the lowest (kJ/mol)
1          C1-S2-C3-O4 -66°; S2-C3-O4-C5 -75°; C3-O4-C5-C6 1°; C5-C6-S7-C8 -116°   0.00
2          C1-S2-C3-O4 67°; S2-C3-O4-C5 77°; C3-O4-C5-C6 -3°; C5-C6-S7-C8 -118°    1.04
3          C1-S2-C3-O4 69°; S2-C3-O4-C5 77°; C3-O4-C5-C6 -2°; C5-C6-S7-C8 128°     1.55
4          C1-S2-C3-O4 64°; S2-C3-O4-C5 70°; C3-O4-C5-C6 -175°; C5-C6-S7-C8 -116°  3.38
5          C1-S2-C3-O4 -70°; S2-C3-O4-C5 179°; C3-O4-C5-C6 1°; C5-C6-S7-C8 -117°   4.95

19
CSCO/C=C/[S@@](C)=O conformer 1, 0.00 kJ/mol
C -2.7013 1.7252 0.2485
S -1.0600 1.9196 -0.4689
C -1.1382 0.5814 -1.6657
O -1.2090 -0.7142 -1.1007
C -0.0785 -1.2219 -0.5630
C 1.1219 -0.6457 -0.4753
S 2.4327 -1.6159 0.2159
C 2.7125 -0.5753 1.6548
O 1.8323 -2.8742 0.7185
H -2.8146 0.7282 0.6648
H -2.7879 2.4586 1.0455
H -3.4711 1.9129 -0.4967
H -0.2634 0.6737 -2.3114
H -2.0430 0.6798 -2.2592
H -0.2261 -2.2214 -0.1780
H 1.3817 0.3452 -0.8157
H 3.5210 -1.0298 2.2222
H 2.9967 0.4235 1.3271
H 1.7943 -0.5498 2.2373

19
CSCO/C=C/[S@@](C)=O conformer 2, 1.04 kJ/mol
C 3.1167 -1.0439 1.5996
S 1.7376 0.0894 1.8426
C 1.6633 0.7745 0.1843
O 1.2690 -0.1400 -0.8216
C -0.0426 -0.4513 -0.9014
C -1.0346 -0.0463 -0.1049
S -2.6532 -0.6739 -0.4559
C -3.4140 0.9150 -0.8151
O -2.5743 -1.4020 -1.7440
H 3.2991 -1.5290 2.5546
H 2.8652 -1.7959 0.8571
H 4.0092 -0.4997 1.2982
H 2.6541 1.1088 -0.1114
H 0.9818 1.6262 0.2172
H -0.2534 -1.1047 -1.7367
H -0.9283 0.5434 0.7933
H -3.3507 1.5509 0.0667
H -4.4547 0.7208 -1.0634
H -2.8900 1.3578 -1.6592

19
CSCO/C=C/[S@@](C)=O conformer 3, 1.55 kJ/mol
C -1.4587 -2.6538 1.4784
S -0.4961 -1.1656 1.8047
C 0.9540 -1.5721 0.8294
O 0.7423 -1.5675 -0.5747
C 0.6768 -0.3674 -1.1826
C 0.7414 0.8469 -0.6267
S 0.7156 2.2278 -1.7187
C -0.6246 3.1016 -0.9014
O 1.9322 3.0358 -1.4719
H -0.9134 -3.5378 1.8020
H -2.3766 -2.5706 2.0540
H -1.7027 -2.7282 0.4225
H 1.2726 -2.5845 1.0616
H 1.7412 -0.8679 1.0993
H 0.5592 -0.4835 -2.2517
H 0.8592 1.0518 0.4281
H -0.7476 4.0476 -1.4232
H -1.5339 2.5071 -0.9629
H -0.3410 3.2806 0.1339

19
CSCO/C=C/[S@@](C)=O conformer 4, 3.38 kJ/mol
C -0.9137 2.8243 1.1953
S -2.1198 1.6194 0.6138
C -1.5618 1.4914 -1.0861
O -0.2539 0.9574 -1.2300
C -0.1482 -0.3602 -0.9396
C 1.0285 -0.9834 -0.9339
S 1.0342 -2.7302 -0.6684
C 1.9337 -2.7030 0.8881
O -0.3551 -3.1282 -0.3389
H -1.1033 2.9760 2.2545
H -1.0305 3.7705 0.6716
H 0.0952 2.4435 1.0621
H -2.2918 0.8721 -1.6090
H -1.5201 2.4760 -1.5436
H -1.0599 -0.9047 -0.7199
H 1.9676 -0.4998 -1.1631
H 2.9107 -2.2478 0.7348
H 1.3427 -2.1371 1.6047
H 2.0457 -3.7362 1.2077

CSCO/C=C\[SiH3]

conformer  shape                                                   energy above the lowest (kJ/mol)
1          C1-S2-C3-O4 62°; S2-C3-O4-C5 67°; C3-O4-C5-C6 -165°     0.00
2          C1-S2-C3-O4 -74°; S2-C3-O4-C5 92°; C3-O4-C5-C6 -165°    7.84
3          C1-S2-C3-O4 -67°; S2-C3-O4-C5 -179°; C3-O4-C5-C6 -164°  9.62
4          C1-S2-C3-O4 -67°; S2-C3-O4-C5 178°; C3-O4-C5-C6 -174°   9.68
5          C1-S2-C3-O4 68°; S2-C3-O4-C5 -156°; C3-O4-C5-C6 -167°   10.32

17
CSCO/C=C\[SiH3] conformer 1, 0.00 kJ/mol
C -0.0788 2.2349 1.2695
S -1.6834 1.8040 0.5731
C -1.1175 1.2018 -1.0218
O -0.2637 0.0759 -0.9434
C -0.8506 -1.0683 -0.4948
C -0.1043 -2.1021 -0.1012
Si 1.7452 -2.0144 -0.0459
H -0.2589 2.6160 2.2711
H 0.4005 3.0078 0.6726
H 0.5573 1.3556 1.3254
H -2.0140 0.9727 -1.6013
H -0.5385 1.9685 -1.5292
H -1.9356 -1.0660 -0.5057
H -0.6409 -2.9943 0.1917
H 2.2611 -3.2129 0.6441
H 2.3349 -1.9643 -1.3983
H 2.1874 -0.8149 0.6941

17
CSCO/C=C\[SiH3] conformer 2, 7.84 kJ/mol
C -1.8926 1.7350 -0.4784
S -0.2857 2.4434 -0.8827
C 0.5314 1.0010 -1.5693
O 0.9302 0.0346 -0.6155
C 0.0364 -0.9543 -0.3503
C 0.1698 -1.7285 0.7289
Si 1.5167 -1.4674 1.9763
H -2.5153 2.5554 -0.1305
H -2.3522 1.2946 -1.3614
H -1.8076 0.9944 0.3123
H 1.4388 1.3687 -2.0400
H -0.1099 0.5383 -2.3225
H -0.7503 -1.0730 -1.0903
H -0.5551 -2.5244 0.8343
H 1.3459 -2.4528 3.0622
H 1.4477 -0.1100 2.5501
H 2.8520 -1.6550 1.3766

17
CSCO/C=C\[SiH3] conformer 3, 9.62 kJ/mol
C 1.1572 0.6040 2.4660
S 0.0246 -0.7785 2.6921
C 0.1334 -1.4797 1.0615
O -0.4462 -0.5967 0.1066
C -0.4332 -1.0661 -1.1700
C -0.6461 -0.2445 -2.2007
Si -0.8935 1.5775 -1.9665
H 0.7929 1.2659 1.6855
H 1.1909 1.1425 3.4094
H 2.1554 0.2459 2.2231
H 1.1779 -1.6634 0.8003
H -0.4093 -2.4268 1.0843
H -0.2656 -2.1344 -1.2705
H -0.6681 -0.7023 -3.1803
H -2.1720 1.8739 -1.2914
H 0.2011 2.1522 -1.1590
H -0.8995 2.2305 -3.2904

17
CSCO/C=C\[SiH3] conformer 4, 9.68 kJ/mol
C -2.1476 -1.1850 -1.4136
S -2.5207 -1.1380 0.3480
C -1.6123 0.3312 0.7717
O -0.2146 0.1040 0.6258
C 0.5636 1.1905 0.8775
C 1.8799 1.1505 0.6568
Si 2.7185 -0.3558 -0.0244
H -2.5319 -0.2969 -1.9112
H -1.0761 -1.2722 -1.5688
H -2.6432 -2.0634 -1.8188
H -1.9166 1.1596 0.1281
H -1.8551 0.5655 1.8097
H 0.0408 2.0570 1.2703
H 2.4316 2.0480 0.9003
H 2.5929 -1.5057 0.8914
H 2.1398 -0.7353 -1.3291
H 4.1509 -0.0539 -0.2138

CSCO/C=C\c1ccc([N+](=O)[O-])cc1

conformer  shape                                                                                           energy above the lowest (kJ/mol)
1          C1-S2-C3-O4 -62°; S2-C3-O4-C5 -68°; C3-O4-C5-C6 174°; C5-C6-C7-C8 -178°; C9-C10-N11-O12 180°    0.00
2          C1-S2-C3-O4 -63°; S2-C3-O4-C5 -68°; C3-O4-C5-C6 169°; C5-C6-C7-C8 7°; C9-C10-N11-O12 -1°        0.04
3          C1-S2-C3-O4 62°; S2-C3-O4-C5 68°; C3-O4-C5-C6 -166°; C5-C6-C7-C8 174°; C9-C10-N11-O12 -179°     0.07
4          C1-S2-C3-O4 70°; S2-C3-O4-C5 -171°; C3-O4-C5-C6 -178°; C5-C6-C7-C8 -178°; C9-C10-N11-O12 -177°  8.22

C[Si](C)(C)/C=C/OC[C@@H]1CO1

conformer  shape                                                                      energy above the lowest (kJ/mol)
1          C1-Si2-C5-C6 -120°; C5-C6-O7-C8 0°; C6-O7-C8-C9 -179°; O7-C8-C9-C10 154°   0.00
2          C1-Si2-C5-C6 123°; C5-C6-O7-C8 5°; C6-O7-C8-C9 -78°; O7-C8-C9-C10 172°     2.05
3          C1-Si2-C5-C6 -121°; C5-C6-O7-C8 1°; C6-O7-C8-C9 -81°; O7-C8-C9-C10 -95°    3.98
4          C1-Si2-C5-C6 1°; C5-C6-O7-C8 0°; C6-O7-C8-C9 79°; O7-C8-C9-C10 151°        4.48
5          C1-Si2-C5-C6 -175°; C5-C6-O7-C8 -1°; C6-O7-C8-C9 -179°; O7-C8-C9-C10 -97°  5.26

C[Si](C)(C)/C=C\OCCc1ccccc1

conformer  shape                                                                                          energy above the lowest (kJ/mol)
1          C1-Si2-C5-C6 54°; C5-C6-O7-C8 -176°; C6-O7-C8-C9 -176°; O7-C8-C9-C10 64°; C8-C9-C10-C11 81°    0.00
2          C1-Si2-C5-C6 -172°; C5-C6-O7-C8 -176°; C6-O7-C8-C9 77°; O7-C8-C9-C10 62°; C8-C9-C10-C11 89°    0.25
3          C1-Si2-C5-C6 -173°; C5-C6-O7-C8 157°; C6-O7-C8-C9 -77°; O7-C8-C9-C10 -179°; C8-C9-C10-C11 89°  1.94
4          C1-Si2-C5-C6 63°; C5-C6-O7-C8 175°; C6-O7-C8-C9 180°; O7-C8-C9-C10 179°; C8-C9-C10-C11 92°     2.21
5          C1-Si2-C5-C6 59°; C5-C6-O7-C8 -168°; C6-O7-C8-C9 -176°; O7-C8-C9-C10 -178°; C8-C9-C10-C11 85°  2.27